Calculated electron affinities of radicals (gas phase, 298.15 K, machine-learned potential, ±0.5 kcal/mol)

radical	anion	electron affinity (kcal/mol)
[NH]CC1CCCC(F)C1	[NH-]CC1CCCC(F)C1	22.7
CC(Br)CC[NH]	CC(Br)CC[NH-]	24.7
[O-][N+]#C[CH]F	[O-][N+]#C[CH-]F	42.0
O=C[C]1CN1CO	O=C[C-]1CN1CO	46.1
[CH2]C(=O)ON=CC#N	[CH2-]C(=O)ON=CC#N	59.1
[O]CN1CC1C=O	O=CC1CN1C[O-]	61.4
C=Cc1cc([S])no1	C=Cc1cc([S-])no1	64.6
NC(=O)[CH]C=C[N+](=O)[O-]	NC(=O)[CH-]C=C[N+](=O)[O-]	66.8
N#C[CH][SiH2][N+](=O)[O-]	N#C[CH-][SiH2][N+](=O)[O-]	74.4
[NH]C(=O)CC=C[N+](=O)[O-]	[NH-]C(=O)CC=C[N+](=O)[O-]	80.3
OB(O)C1=CN=N[N]1	OB(O)c1cnn[n-]1	81.7
[O]B(O)c1cnn[nH]1	[O-]B(O)c1cnn[nH]1	91.4